## Bond dissociation enthalpies, calculated (isolated molecules, 298.15 K, ±0.019 eV)

### C#CCNCC(N)=O

| bond | radicals formed | bond dissociation enthalpy (eV) |
| --- | --- | --- |
| C-C | [C]#C + [CH2]NCC(N)=O | 5.085 |
| C-N | C#C[CH2] + [NH]CC(N)=O | 3.044 |
| C-N | C#CC[NH] + [CH2]C(N)=O | 3.570 |
| C-C | C#CCN[CH2] + N[C]=O | 3.571 |
| C-N | C#CCNC[C]=O + amino radical, [NH2] | 4.351 |
| C-H | [C]#CCNCC(N)=O + hydrogen atom, [H] | 5.773 |
| C-H | C#C[CH]NCC(N)=O + hydrogen atom, [H] | 3.581 |
| N-H | C#CC[N]CC(N)=O + hydrogen atom, [H] | 4.160 |
| C-H | C#CCN[CH]C(N)=O + hydrogen atom, [H] | 3.802 |
| N-H | C#CCNCC([NH])=O + hydrogen atom, [H] | 4.947 |

### C#CCNCC=O

| bond | radicals formed | bond dissociation enthalpy (eV) |
| --- | --- | --- |
| C-C | [C]#C + [CH2]NCC=O | 5.044 |
| C-N | C#C[CH2] + [NH]CC=O | 3.078 |
| C-N | C#CC[NH] + [CH2]C=O | 3.343 |
| C-C | C#CCN[CH2] + formyl radical, [CH]=O | 3.342 |
| C-H | [C]#CCNCC=O + hydrogen atom, [H] | 5.748 |
| C-H | C#C[CH]NCC=O + hydrogen atom, [H] | 3.495 |
| N-H | C#CC[N]CC=O + hydrogen atom, [H] | 4.227 |
| C-H | C#CCN[CH]C=O + hydrogen atom, [H] | 3.290 |
| C-H | C#CCNC[C]=O + hydrogen atom, [H] | 3.879 |

### C#CCNCCC

| bond | radicals formed | bond dissociation enthalpy (eV) |
| --- | --- | --- |
| C-C | [C]#C + [CH2]NCCC | 5.056 |
| C-N | C#C[CH2] + CCC[NH] | 3.057 |
| C-N | C#CC[NH] + [CH2]CC | 3.646 |
| C-C | C#CCN[CH2] + ethyl radical, [CH2]C | 3.581 |
| C-C | C#CCNC[CH2] + methyl radical, [CH3] | 3.882 |
| C-H | [C]#CCNCCC + hydrogen atom, [H] | 5.742 |
| C-H | C#C[CH]NCCC + hydrogen atom, [H] | 3.507 |
| N-H | C#CC[N]CCC + hydrogen atom, [H] | 4.159 |
| C-H | C#CCN[CH]CC + hydrogen atom, [H] | 4.035 |
| C-H | C#CCNC[CH]C + hydrogen atom, [H] | 4.290 |
| C-H | C#CCNCC[CH2] + hydrogen atom, [H] | 4.396 |

### C#CCNCF

| bond | radicals formed | bond dissociation enthalpy (eV) |
| --- | --- | --- |
| C-C | [C]#C + [CH2]NCF | 5.081 |
| C-N | C#C[CH2] + [NH]CF | 3.155 |
| C-N | C#CC[NH] + [CH2]F | 3.996 |
| C-F | C#CCN[CH2] + fluorine atom, [F] | 4.869 |
| C-H | [C]#CCNCF + hydrogen atom, [H] | 5.790 |
| C-H | C#C[CH]NCF + hydrogen atom, [H] | 3.575 |
| N-H | C#CC[N]CF + hydrogen atom, [H] | 4.357 |
| C-H | C#CCN[CH]F + hydrogen atom, [H] | 4.322 |

### C#CCNCO

| bond | radicals formed | bond dissociation enthalpy (eV) |
| --- | --- | --- |
| C-C | [C]#C + [CH2]NCO | 5.045 |
| C-N | C#C[CH2] + [NH]CO | 3.114 |
| C-N | C#CC[NH] + [CH2]O | 3.738 |
| C-O | C#CCN[CH2] + hydroxyl radical, [OH] | 4.027 |
| C-H | [C]#CCNCO + hydrogen atom, [H] | 5.756 |
| C-H | C#C[CH]NCO + hydrogen atom, [H] | 3.588 |
| N-H | C#CC[N]CO + hydrogen atom, [H] | 4.276 |
| C-H | C#CCN[CH]O + hydrogen atom, [H] | 4.152 |
| O-H | C#CCNC[O] + hydrogen atom, [H] | 4.602 |

### C#CCNCOC

| bond | radicals formed | bond dissociation enthalpy (eV) |
| --- | --- | --- |
| C-C | [C]#C + [CH2]NCOC | 5.082 |
| C-N | C#C[CH2] + COC[NH] | 3.103 |
| C-N | C#CC[NH] + [CH2]OC | 3.671 |
| C-O | C#CCN[CH2] + methoxy radical, C[O] | 3.597 |
| C-O | C#CCNC[O] + methyl radical, [CH3] | 3.612 |
| C-H | [C]#CCNCOC + hydrogen atom, [H] | 5.757 |
| C-H | C#C[CH]NCOC + hydrogen atom, [H] | 3.521 |
| N-H | C#CC[N]COC + hydrogen atom, [H] | 4.241 |
| C-H | C#CCN[CH]OC + hydrogen atom, [H] | 4.103 |
| C-H | C#CCNCO[CH2] + hydrogen atom, [H] | 4.153 |

### C#CCNCOC(C)=O

| bond | radicals formed | bond dissociation enthalpy (eV) |
| --- | --- | --- |
| C-C | [C]#C + [CH2]NCOC(C)=O | 5.044 |
| C-N | C#C[CH2] + CC(=O)OC[NH] | 3.211 |
| C-N | C#CC[NH] + [CH2]OC(C)=O | 3.842 |
| C-O | C#CCN[CH2] + CC([O])=O | 3.785 |
| C-O | C#CCNC[O] + acetyl radical, C[C]=O | 4.362 |
| C-C | C#CCNCO[C]=O + methyl radical, [CH3] | 4.041 |
| C-H | [C]#CCNCOC(C)=O + hydrogen atom, [H] | 5.781 |
| C-H | C#C[CH]NCOC(C)=O + hydrogen atom, [H] | 3.529 |
| N-H | C#CC[N]COC(C)=O + hydrogen atom, [H] | 4.327 |
| C-H | C#CCN[CH]OC(C)=O + hydrogen atom, [H] | 4.254 |
| C-H | C#CCNCOC([CH2])=O + hydrogen atom, [H] | 4.257 |

### C#CCNCS

| bond | radicals formed | bond dissociation enthalpy (eV) |
| --- | --- | --- |
| C-C | [C]#C + [CH2]NCS | 5.032 |
| C-N | C#C[CH2] + [NH]CS | 3.085 |
| C-N | C#CC[NH] + [CH2]S | 3.429 |
| C-S | C#CCN[CH2] + sulfanyl radical, [SH] | 3.013 |
| C-H | [C]#CCNCS + hydrogen atom, [H] | 5.778 |
| C-H | C#C[CH]NCS + hydrogen atom, [H] | 3.585 |
| N-H | C#CC[N]CS + hydrogen atom, [H] | 4.190 |
| C-H | C#CCN[CH]S + hydrogen atom, [H] | 3.935 |
| S-H | C#CCNC[S] + hydrogen atom, [H] | 3.783 |